Conformers (calculated, gas phase, atoms numbered as in the SMILES, hydrogens last, from a machine-learned potential, ±0.4 kJ/mol)

**N[C@H](N1CCC[C@H]2C[C@H](C=O)S[C@@H]21)S(=O)(=O)c1nnon1**

conformer: shape, relative energy (kJ/mol)
- 1: H22-N1-C2-N3 71°; N1-C2-N3-C4 -41°; C8-C9-C10-O11 129°; N1-C2-S14-O15 -73°; C2-S14-C17-N18 69°; C2 on N3 equatorial; C8 on C7 equatorial; S12 on C13 equatorial, 0.00
- 2: H22-N1-C2-N3 48°; N1-C2-N3-C4 -37°; C8-C9-C10-O11 7°; N1-C2-S14-O15 -76°; C2-S14-C17-N18 67°; C2 on N3 equatorial; C8 on C7 equatorial; S12 on C13 equatorial, 7.47
- 3: H22-N1-C2-N3 -64°; N1-C2-N3-C4 -33°; C8-C9-C10-O11 8°; N1-C2-S14-O15 78°; C2-S14-C17-N18 74°; C2 on N3 equatorial; C8 on C7 equatorial; S12 on C13 equatorial, 11.76
- 4: H22-N1-C2-N3 48°; N1-C2-N3-C4 -40°; C8-C9-C10-O11 127°; N1-C2-S14-O15 -166°; C2-S14-C17-N18 -53°; C2 on N3 equatorial; C8 on C7 equatorial; S12 on C13 equatorial, 16.76

**N[C@H](N1CCC[C@H]2C[C@@H](C=O)S[C@H]21)S(=O)(=O)c1nnon1**

- 1: H22-N1-C2-N3 67°; N1-C2-N3-C4 -39°; C8-C9-C10-O11 -10°; N1-C2-S14-O15 62°; C2-S14-C17-N18 -103°; C2 on N3 equatorial; C8 on C7 equatorial; S12 on C13 axial, 0.00
- 2: H22-N1-C2-N3 81°; N1-C2-N3-C4 -61°; C8-C9-C10-O11 -126°; N1-C2-S14-O15 177°; C2-S14-C17-N18 -175°; C2 on N3 equatorial; C8 on C7 axial; S12 on C13 equatorial, 10.29
- 3: H22-N1-C2-N3 87°; N1-C2-N3-C4 -63°; C8-C9-C10-O11 -127°; N1-C2-S14-O15 39°; C2-S14-C17-N18 -71°; C2 on N3 equatorial; C8 on C7 axial; S12 on C13 equatorial, 11.97
- 4: H22-N1-C2-N3 -161°; N1-C2-N3-C4 -64°; C8-C9-C10-O11 -125°; N1-C2-S14-O15 180°; C2-S14-C17-N18 -170°; C2 on N3 equatorial; C8 on C7 axial; S12 on C13 equatorial, 17.71
- 5: H22-N1-C2-N3 -173°; N1-C2-N3-C4 -34°; C8-C9-C10-O11 133°; N1-C2-S14-O15 70°; C2-S14-C17-N18 49°; C2 on N3 equatorial; C8 on C7 equatorial; S12 on C13 axial, 19.15

**N[C@H](N1CCC[C@H]2C[C@@H](C=O)S[C@@H]21)S(=O)(=O)c1nnon1**

- 1: H22-N1-C2-N3 71°; N1-C2-N3-C4 -41°; C8-C9-C10-O11 -122°; N1-C2-S14-O15 -71°; C2-S14-C17-N18 68°; C2 on N3 equatorial; C8 on C7 equatorial; S12 on C13 equatorial, 0.00
- 2: H22-N1-C2-N3 49°; N1-C2-N3-C4 -42°; C8-C9-C10-O11 11°; N1-C2-S14-O15 -80°; C2-S14-C17-N18 68°; C2 on N3 equatorial; C8 on C7 equatorial; S12 on C13 equatorial, 12.12
- 3: H22-N1-C2-N3 -52°; N1-C2-N3-C4 162°; C8-C9-C10-O11 -122°; N1-C2-S14-O15 52°; C2-S14-C17-N18 -56°; C2 on N3 equatorial; C8 on C7 equatorial; S12 on C13 equatorial, 15.30
- 4: H22-N1-C2-N3 74°; N1-C2-N3-C4 -50°; C8-C9-C10-O11 -122°; N1-C2-S14-O15 34°; C2-S14-C17-N18 51°; C2 on N3 equatorial; C8 on C7 equatorial; S12 on C13 equatorial, 18.07
- 5: H22-N1-C2-N3 -61°; N1-C2-N3-C4 -64°; C8-C9-C10-O11 -4°; N1-C2-S14-O15 55°; C2-S14-C17-N18 -55°; C2 on N3 axial; C8 on C7 equatorial; S12 on C13 equatorial, 18.47

**CC(C)[C@](C)(C(=O)O)S(=O)(=O)c1sc(C#N)cc1S(N)(=O)=O**

- 1: C1-C2-C4-C5 68°; C2-C4-C6-O7 -39°; C4-C6-O8-H33 167°; C2-C4-S9-O10 178°; C4-S9-C12-S13 -86°; hydrogen bond N20-H···O10 2.01 Å, 0.00
- 2: C1-C2-C4-C5 68°; C2-C4-C6-O7 -39°; C4-C6-O8-H33 168°; C2-C4-S9-O10 -52°; C4-S9-C12-S13 -85°; hydrogen bond N20-H···O11 2.14 Å, 5.58
- 3: C1-C2-C4-C5 -54°; C2-C4-C6-O7 -131°; C4-C6-O8-H33 177°; C2-C4-S9-O10 71°; C4-S9-C12-S13 -88°; hydrogen bond N20-H···O11 2.10 Å, 15.46
- 4: C1-C2-C4-C5 82°; C2-C4-C6-O7 -56°; C4-C6-O8-H33 -180°; C2-C4-S9-O10 176°; C4-S9-C12-S13 -86°; hydrogen bond N20-H···O11 2.11 Å, 20.44
- 5: C1-C2-C4-C5 -60°; C2-C4-C6-O7 -115°; C4-C6-O8-H33 -179°; C2-C4-S9-O10 50°; C4-S9-C12-S13 -79°; hydrogen bond N20-H···O10 1.98 Å, 27.19

**CC(=O)N[C@]1(O)CS1**

- 1: C1-C2-N4-C5 -171°; C2-N4-C5-O6 -48°; N4-C5-O6-H13 48°; hydrogen bond O6-H···O3 1.87 Å, 0.00
- 2: C1-C2-N4-C5 -178°; C2-N4-C5-O6 52°; N4-C5-O6-H13 -56°; hydrogen bond O6-H···O3 1.99 Å, 5.91
- 3: C1-C2-N4-C5 -171°; C2-N4-C5-O6 92°; N4-C5-O6-H13 164°, 14.75
- 4: C1-C2-N4-C5 -8°; C2-N4-C5-O6 71°; N4-C5-O6-H13 54°, 17.91
- 5: C1-C2-N4-C5 7°; C2-N4-C5-O6 -65°; N4-C5-O6-H13 159°, 18.66

**CC(C)(C)c1nscc1OC(N)=O**

- 1: C1-C2-C5-N6 121°; C8-C9-O10-C11 -22°; C9-O10-C11-N12 -176°; O10-C11-N12-H24 -170°, 0.00
- 2: C1-C2-C5-N6 -64°; C8-C9-O10-C11 -37°; C9-O10-C11-N12 -178°; O10-C11-N12-H24 170°, 9.82